# Conformers of COCC(OC)(OC)c1ccc(C#N)cc1 (computed, gas phase, atoms numbered as in the SMILES, hydrogens last, from a machine-learned potential, ±0.1 kcal/mol)

conformer,shape,ΔE (kcal/mol)
1,C1-O2-C3-C4 -176°; O2-C3-C4-O5 -175°; C3-C4-O5-C6 176°; C3-C4-O7-C8 -51°; C3-C4-C9-C10 78°,0.00
2,C1-O2-C3-C4 -85°; O2-C3-C4-O5 -170°; C3-C4-O5-C6 -179°; C3-C4-O7-C8 61°; C3-C4-C9-C10 -72°,1.57
3,C1-O2-C3-C4 179°; O2-C3-C4-O5 -67°; C3-C4-O5-C6 -177°; C3-C4-O7-C8 59°; C3-C4-C9-C10 99°,1.73
4,C1-O2-C3-C4 -94°; O2-C3-C4-O5 55°; C3-C4-O5-C6 -178°; C3-C4-O7-C8 60°; C3-C4-C9-C10 -77°,1.79
5,C1-O2-C3-C4 177°; O2-C3-C4-O5 68°; C3-C4-O5-C6 -63°; C3-C4-O7-C8 178°; C3-C4-C9-C10 -100°,2.40